Bond strengths of C=CCCC[SiH3] (calculated, isolated molecules, 298.15 K, ±1.8 kJ/mol)

bond: radicals formed; bond dissociation enthalpy (kJ/mol)
C-H: [CH]=CCCC[SiH3] + hydrogen atom ([H]); 465
C-H: C=[C]CCC[SiH3] + hydrogen atom ([H]); 451
C-C: vinyl radical ([CH]=C) + [CH2]CC[SiH3]; 421
C-H: C=CCC[CH][SiH3] + hydrogen atom ([H]); 408
C-H: C=CC[CH]C[SiH3] + hydrogen atom ([H]); 405
Si-H: C=CCCC[SiH2] + hydrogen atom ([H]); 387
C-C: [CH2]CC=C + [CH2][SiH3]; 362
C-Si: [CH2]CCC=C + [SiH3]; 359
C-H: C=C[CH]CC[SiH3] + hydrogen atom ([H]); 358
C-C: allyl radical ([CH2]C=C) + [CH2]C[SiH3]; 303